**Electron affinities of radicals, computed (gas phase, 298.15 K, ±0.5 kcal/mol)**

radical	anion	electron affinity (kcal/mol)
NCCC=C[CH]C(N)=O	NCCC=C[CH-]C(N)=O	38.1
[NH]C(=O)CC=CCCN	[NH-]C(=O)CC=CCCN	71.5